**Reaction energies, computed (gas phase, 298.15 K, ±1.8 to 4 kJ/mol)**

| reaction | type | ΔH (kJ/mol) |
| --- | --- | --- |
| COc1ccc(CN=CS(C)=O)cc1 + ClCl ⇌ CS(=O)C=NCc1ccc(OCCl)cc1 + Cl | chlorination of a saturated carbon | -125 |
| COc1ccc(CN=CS(C)=O)cc1 + [H][H] ⇌ COc1ccc(CNCS(C)=O)cc1 | hydrogenation of the C=N bond | -115 |
| C=CC(CF)OC(=O)CC=O + C=CC=C ⇌ O=CCC(=O)OC(CF)C1CC=CCC1 | Diels-Alder reaction with 1,3-butadiene | -174 |
| C=CC(CF)OC(=O)CC=O + O ⇌ O=CCC(=O)OC(CF)CCO | addition of water to the C=C bond | -57 |
| NC1CC(=O)N1 + ClCl ⇌ NC1(Cl)CC(=O)N1 + Cl | chlorination of a saturated carbon | -133 |
| NC1CC(=O)N1 + ClCl ⇌ NC1NC(=O)C1Cl + Cl | chlorination of a saturated carbon | -113 |
| C=CC(Cl)OC=N + Br ⇌ CC(Br)C(Cl)OC=N | addition of hydrogen bromide to the C=C bond | -83 |
| C=CC(Cl)OC=N + O ⇌ N=COC(Cl)CCO | addition of water to the C=C bond | -53 |
| C=CC1=CC1 + C=CC=C ⇌ C1=CCC(C2=CC2)CC1 | Diels-Alder reaction with 1,3-butadiene | -151 |
| C=CC1=CC1 + Cl ⇌ C=CC1CC1Cl | addition of hydrogen chloride to the C=C bond | -137 |
| CP(C)c1nccnc1CCCc1c[nH]nn1 + ClCl ⇌ CP(C)c1nccnc1CC(Cl)Cc1c[nH]nn1 + Cl | chlorination of a saturated carbon | -130 |
| CP(C)c1nccnc1CCCc1c[nH]nn1 + C ⇌ CCCc1c[nH]nn1 + Cc1nccnc1P(C)C | exchange of groups with methane | 22 |
| CC(C)c1cc(-c2ccccc2)no1 + O[N+](=O)[O-] ⇌ CC(C)c1cc(-c2ccc([N+](=O)[O-])cc2)no1 + O | nitration of the aromatic ring with nitric acid | -128 |
| CC(C)c1cc(-c2ccccc2)no1 + ClCl ⇌ CC(C)(Cl)c1cc(-c2ccccc2)no1 + Cl | chlorination of a saturated carbon | -127 |
| c1cc2c3c(ncc2[nH]1)CCCC3 + ClCl ⇌ ClC1CCCc2ncc3[nH]ccc3c21 + Cl | chlorination of a saturated carbon | -131 |
| c1cc2c3c(ncc2[nH]1)CCCC3 + O[N+](=O)[O-] ⇌ O=[N+]([O-])c1c[nH]c2cnc3c(c12)CCCC3 + O | nitration of the aromatic ring with nitric acid | -112 |